Bond dissociation enthalpies, calculated (isolated molecules, 298.15 K, ±0.4 kcal/mol):

C[Si](C)(C)C=CCl:

| bond | radicals formed | bond dissociation enthalpy (kcal/mol) |
| --- | --- | --- |
| C-Si | methyl radical ([CH3]) + C[Si](C)C=CCl | 90.8 |
| C-Cl | [CH]=C[Si](C)(C)C + chlorine atom ([Cl]) | 92.6 |
| C-H | [CH2][Si](C)(C)C=CCl + hydrogen atom ([H]) | 100.7 |
| C-H | C[Si](C)(C)[C]=CCl + hydrogen atom ([H]) | 102.6 |
| C-Si | C[Si](C)C + [CH]=CCl | 103.9 |
| C-H | C[Si](C)(C)C=[C]Cl + hydrogen atom ([H]) | 105.5 |

C[Si](C)(C)C=CN:

| bond | radicals formed | bond dissociation enthalpy (kcal/mol) |
| --- | --- | --- |
| N-H | C[Si](C)(C)C=C[NH] + hydrogen atom ([H]) | 90.0 |
| C-Si | methyl radical ([CH3]) + C[Si](C)C=CN | 91.0 |
| C-N | [CH]=C[Si](C)(C)C + amino radical ([NH2]) | 101.1 |
| C-H | [CH2][Si](C)(C)C=CN + hydrogen atom ([H]) | 101.2 |
| C-H | C[Si](C)(C)[C]=CN + hydrogen atom ([H]) | 105.0 |
| C-Si | C[Si](C)C + [CH]=CN | 105.5 |
| C-H | C[Si](C)(C)C=[C]N + hydrogen atom ([H]) | 106.1 |

ClC=CBr:

| bond | radicals formed | bond dissociation enthalpy (kcal/mol) |
| --- | --- | --- |
| C-Br | [CH]=CCl + bromine atom ([Br]) | 79.7 |
| C-Cl | chlorine atom ([Cl]) + [CH]=CBr | 92.5 |
| C-H | Cl[C]=CBr + hydrogen atom ([H]) | 108.0 |
| C-H | ClC=[C]Br + hydrogen atom ([H]) | 109.2 |

ClC=CC1CO1:

| bond | radicals formed | bond dissociation enthalpy (kcal/mol) |
| --- | --- | --- |
| C-H | ClC=C[C]1CO1 + hydrogen atom ([H]) | 92.2 |
| C-Cl | chlorine atom ([Cl]) + [CH]=CC1CO1 | 95.7 |
| C-H | ClC=CC1[CH]O1 + hydrogen atom ([H]) | 103.8 |
| C-C | [CH]=CCl + [CH]1CO1 | 108.4 |
| C-H | Cl[C]=CC1CO1 + hydrogen atom ([H]) | 109.3 |
| C-H | ClC=[C]C1CO1 + hydrogen atom ([H]) | 111.1 |

ClC=CCCl:

| bond | radicals formed | bond dissociation enthalpy (kcal/mol) |
| --- | --- | --- |
| C-Cl | [CH2]C=CCl + chlorine atom ([Cl]) | 67.4 |
| C-H | Cl[CH]C=CCl + hydrogen atom ([H]) | 83.3 |
| C-Cl | chlorine atom ([Cl]) + [CH]=CCCl | 95.1 |
| C-C | [CH]=CCl + [CH2]Cl | 99.7 |
| C-H | Cl[C]=CCCl + hydrogen atom ([H]) | 109.3 |
| C-H | ClC=[C]CCl + hydrogen atom ([H]) | 110.8 |

ClC=Cc1cccs1:

| bond | radicals formed | bond dissociation enthalpy (kcal/mol) |
| --- | --- | --- |
| C-Cl | chlorine atom ([Cl]) + [CH]=Cc1cccs1 | 95.5 |
| C-H | ClC=[C]c1cccs1 + hydrogen atom ([H]) | 103.0 |
| C-H | Cl[C]=Cc1cccs1 + hydrogen atom ([H]) | 109.6 |
| C-H | ClC=Cc1[c]ccs1 + hydrogen atom ([H]) | 115.7 |
| C-H | ClC=Cc1c[c]cs1 + hydrogen atom ([H]) | 115.7 |
| C-H | ClC=Cc1cc[c]s1 + hydrogen atom ([H]) | 117.5 |
| C-C | [CH]=CCl + [c]1cccs1 | 123.3 |

FC(F)(F)OC=CCl:

| bond | radicals formed | bond dissociation enthalpy (kcal/mol) |
| --- | --- | --- |
| C-O | F[C](F)F + [O]C=CCl | 75.1 |
| C-Cl | [CH]=COC(F)(F)F + chlorine atom ([Cl]) | 95.6 |
| C-O | [O]C(F)(F)F + [CH]=CCl | 107.8 |
| C-H | FC(F)(F)OC=[C]Cl + hydrogen atom ([H]) | 111.9 |
| C-H | FC(F)(F)O[C]=CCl + hydrogen atom ([H]) | 112.9 |
| C-F | fluorine atom ([F]) + F[C](F)OC=CCl | 127.8 |

FC(F)C=CBr:

| bond | radicals formed | bond dissociation enthalpy (kcal/mol) |
| --- | --- | --- |
| C-Br | [CH]=CC(F)F + bromine atom ([Br]) | 79.6 |
| C-H | F[C](F)C=CBr + hydrogen atom ([H]) | 89.9 |
| C-C | F[CH]F + [CH]=CBr | 102.5 |
| C-F | fluorine atom ([F]) + F[CH]C=CBr | 103.7 |
| C-H | FC(F)C=[C]Br + hydrogen atom ([H]) | 108.7 |
| C-H | FC(F)[C]=CBr + hydrogen atom ([H]) | 111.4 |